**Tautomeric equilibria, computed (gas phase, 298.15 K, from a machine-learned potential, ±2 kJ/mol)**

{"tautomer_a": "C=C(N=C(C)O)C1CC1", "tautomer_b": "C=C(NC(C)=O)C1CC1", "delta_h_a_to_b_kj_per_mol": -44.9, "delta_g_a_to_b_kj_per_mol": -48.0, "b_at_equilibrium": ">99"}
{"tautomer_a": "C=C(O)N=C(C)C1CC1", "tautomer_b": "C=C(NC(C)=O)C1CC1", "delta_h_a_to_b_kj_per_mol": -71.7, "delta_g_a_to_b_kj_per_mol": -74.1, "b_at_equilibrium": ">99"}
{"tautomer_a": "C=C(O)NC(=C)C1CC1", "tautomer_b": "C=C(NC(C)=O)C1CC1", "delta_h_a_to_b_kj_per_mol": -98.8, "delta_g_a_to_b_kj_per_mol": -101.4, "b_at_equilibrium": ">99"}
{"tautomer_a": "CC(=O)N=C(C)C1CC1", "tautomer_b": "C=C(NC(C)=O)C1CC1", "delta_h_a_to_b_kj_per_mol": -5.1, "delta_g_a_to_b_kj_per_mol": -4.5, "b_at_equilibrium": 86}
{"tautomer_a": "COC(=O)C1=NC(=O)CS1", "tautomer_b": "COC(=O)c1nc(O)cs1", "delta_h_a_to_b_kj_per_mol": -17.3, "delta_g_a_to_b_kj_per_mol": -15.5, "b_at_equilibrium": ">99"}
{"tautomer_a": "CCCCC1=CC(=S)CC=C1", "tautomer_b": "CCCCc1cccc(S)c1", "delta_h_a_to_b_kj_per_mol": -97.6, "delta_g_a_to_b_kj_per_mol": -97.9, "b_at_equilibrium": ">99"}
{"tautomer_a": "CCCCC1=CC=CC(=S)C1", "tautomer_b": "CCCCc1cccc(S)c1", "delta_h_a_to_b_kj_per_mol": -98.0, "delta_g_a_to_b_kj_per_mol": -99.7, "b_at_equilibrium": ">99"}
{"tautomer_a": "CCCCC1=CC(=S)C=CC1", "tautomer_b": "CCCCc1cccc(S)c1", "delta_h_a_to_b_kj_per_mol": -84.9, "delta_g_a_to_b_kj_per_mol": -87.0, "b_at_equilibrium": ">99"}
{"tautomer_a": "CCCC=C1C=CCC(S)=C1", "tautomer_b": "CCCCc1cccc(S)c1", "delta_h_a_to_b_kj_per_mol": -101.6, "delta_g_a_to_b_kj_per_mol": -102.4, "b_at_equilibrium": ">99"}
{"tautomer_a": "C[Si](C)(C)C1C=CCCC1C=C(O)O", "tautomer_b": "C[Si](C)(C)C1C=CCCC1CC(=O)O", "delta_h_a_to_b_kj_per_mol": -107.3, "delta_g_a_to_b_kj_per_mol": -108.8, "b_at_equilibrium": ">99"}
{"tautomer_a": "C#CC(N=C(O)c1ccccc1)c1ccccc1", "tautomer_b": "C#CC(NC(=O)c1ccccc1)c1ccccc1", "delta_h_a_to_b_kj_per_mol": -54.5, "delta_g_a_to_b_kj_per_mol": -54.5, "b_at_equilibrium": ">99"}
{"tautomer_a": "N=C(O)CC(=O)c1cccc(CO)c1", "tautomer_b": "NC(=O)CC(=O)c1cccc(CO)c1", "delta_h_a_to_b_kj_per_mol": -54.8, "delta_g_a_to_b_kj_per_mol": -55.7, "b_at_equilibrium": ">99"}
{"tautomer_a": "N=C(O)C=C(O)c1cccc(CO)c1", "tautomer_b": "NC(=O)CC(=O)c1cccc(CO)c1", "delta_h_a_to_b_kj_per_mol": -52.9, "delta_g_a_to_b_kj_per_mol": -56.6, "b_at_equilibrium": ">99"}
{"tautomer_a": "NC(=O)C=C(O)c1cccc(CO)c1", "tautomer_b": "NC(=O)CC(=O)c1cccc(CO)c1", "delta_h_a_to_b_kj_per_mol": 4.6, "delta_g_a_to_b_kj_per_mol": 5.6, "b_at_equilibrium": 9}
{"tautomer_a": "NC(O)=CC(=O)c1cccc(CO)c1", "tautomer_b": "NC(=O)CC(=O)c1cccc(CO)c1", "delta_h_a_to_b_kj_per_mol": -13.6, "delta_g_a_to_b_kj_per_mol": -16.1, "b_at_equilibrium": ">99"}
{"tautomer_a": "CC(C)CN=C(O)OCc1ccccc1", "tautomer_b": "CC(C)CNC(=O)OCc1ccccc1", "delta_h_a_to_b_kj_per_mol": -80.4, "delta_g_a_to_b_kj_per_mol": -82.1, "b_at_equilibrium": ">99"}
{"tautomer_a": "[O-][N+](O)=C(S)C1CCC1", "tautomer_b": "O=[N+]([O-])C(S)C1CCC1", "delta_h_a_to_b_kj_per_mol": -40.3, "delta_g_a_to_b_kj_per_mol": -41.5, "b_at_equilibrium": ">99"}
{"tautomer_a": "N=C(O)c1cccc2ccc(C=O)cc12", "tautomer_b": "NC(=O)c1cccc2ccc(C=O)cc12", "delta_h_a_to_b_kj_per_mol": -51.0, "delta_g_a_to_b_kj_per_mol": -52.2, "b_at_equilibrium": ">99"}
{"tautomer_a": "OC(=Cc1ccco1)SCC1CC1", "tautomer_b": "O=C(Cc1ccco1)SCC1CC1", "delta_h_a_to_b_kj_per_mol": -50.8, "delta_g_a_to_b_kj_per_mol": -53.6, "b_at_equilibrium": ">99"}